Distorted molecules: computed positions (pm), relaxed positions (pm), forces (nN, ±0.014) and work on the way back, half of force times distance (zJ); atoms in the order of the SMILES, hydrogens last

C/C(O)=C/Oc1ccccc1:

atom x y z x0 y0 z0 Fx Fy Fz work
C1 120.6 337.0 -121.4 120.7 339.0 -123.6 1.182 1.942 -0.547 3
C2 119.0 189.0 -127.6 111.0 190.9 -127.4 -2.394 -2.480 6.052 8
O3 107.6 136.0 -247.5 112.3 139.4 -253.2 0.572 0.239 -4.016 13
C4 101.0 109.5 -14.9 103.0 112.9 -19.5 1.626 4.426 -3.526 17
O5 107.2 -24.8 -32.6 104.2 -24.4 -37.1 -1.703 -2.677 1.613 -2
C6 7.4 -103.1 34.6 6.7 -96.5 27.5 -1.327 7.006 -1.519 29
C7 -115.8 -39.2 76.4 -109.4 -39.0 77.6 2.619 -7.708 0.968 8
C8 -208.1 -126.5 140.0 -203.6 -120.2 140.5 -0.825 1.545 0.295 3
C9 -192.1 -267.7 154.6 -182.6 -256.8 152.6 8.274 7.072 -4.989 83
C10 -68.0 -315.2 102.6 -66.0 -313.0 101.1 -1.596 -0.689 0.962 -3
C11 31.2 -234.1 44.7 29.0 -233.4 38.8 -0.436 -3.694 0.066 -1
H12 213.7 377.3 -168.7 213.7 372.1 -169.5 -1.015 -0.539 0.424 1
H13 36.9 380.0 -179.3 38.4 383.1 -179.7 0.444 -0.439 0.437 0
H14 118.3 379.7 -18.6 117.0 375.0 -21.1 -0.148 -1.090 -1.053 4
H15 107.6 40.0 -250.1 108.2 43.4 -244.8 0.022 0.037 1.052 3
H16 108.4 159.7 80.2 102.8 150.0 81.9 -0.066 -0.929 0.726 5
H17 -128.6 61.7 60.4 -126.8 67.0 66.4 -0.753 3.019 -0.157 7
H18 -295.7 -74.6 183.3 -294.0 -75.6 179.3 0.522 -1.020 -0.588 2
H19 -259.4 -322.3 201.5 -256.2 -319.1 201.3 -4.482 -4.062 3.051 -14
H20 -47.8 -420.9 109.6 -48.6 -419.3 109.9 0.068 -0.286 -0.052 0
H21 120.3 -277.5 -2.2 120.3 -275.1 -1.1 -0.581 0.327 0.801 1

Sum of the work: 167 zJ. Energy above the relaxed shape: 165 zJ

C=C[C@H](N/C=C/[S@@](C)=O)c1ccc(N)cc1:

atom x y z x0 y0 z0 Fx Fy Fz work
C1 132.8 -258.6 62.6 132.8 -258.6 62.6 -0.010 -0.049 0.024 0
C2 21.1 -188.2 78.6 21.1 -188.2 78.6 -0.013 0.030 -0.023 0
C3 -4.9 -52.1 19.0 -4.9 -52.1 19.0 0.022 -0.029 0.048 0
N4 101.3 -8.3 -70.1 101.3 -8.3 -70.1 0.004 0.006 -0.032 0
C5 108.1 -50.4 -200.0 108.1 -50.4 -200.0 0.019 0.001 -0.038 0
C6 42.9 -154.7 -253.9 42.9 -154.7 -253.9 0.051 -0.109 0.074 0
S7 78.1 -194.9 -421.9 78.1 -194.9 -421.9 -0.338 0.711 -0.094 0
C8 -86.8 -165.4 -487.5 -86.8 -165.4 -487.5 -1.124 5.870 1.153 0
O9 163.9 -86.3 -476.0 163.9 -86.3 -476.0 0.053 -0.226 0.081 0
C10 -25.9 52.5 126.2 -25.9 52.5 126.2 0.013 -0.013 -0.014 0
C11 -122.8 151.3 110.3 -122.8 151.3 110.3 -0.016 0.010 0.031 0
C12 -139.8 251.2 205.0 -139.8 251.2 205.0 0.016 0.002 0.007 0
C13 -58.9 255.0 318.9 -58.9 255.0 318.9 0.013 -0.016 -0.001 0
N14 -71.5 358.4 411.5 -71.5 358.4 411.5 -0.006 0.002 0.011 0
C15 38.9 156.6 335.0 38.9 156.6 335.0 -0.021 -0.039 -0.078 0
C16 54.7 56.7 239.9 54.7 56.7 239.9 0.005 0.036 0.056 0
H17 214.3 -220.9 2.3 214.3 -220.9 2.3 0.007 0.008 -0.001 0
H18 144.3 -355.6 108.8 144.3 -355.6 108.8 0.000 0.034 -0.015 0
H19 -60.2 -227.6 138.5 -60.2 -227.6 138.5 0.000 0.002 0.003 0
H20 -97.7 -59.1 -39.4 -97.7 -59.1 -39.4 -0.016 0.003 -0.013 0
H21 137.3 83.6 -51.7 137.3 83.6 -51.7 -0.007 -0.008 -0.002 0
H22 174.5 6.2 -264.3 174.5 6.2 -264.3 0.003 -0.008 0.006 0
H23 -19.7 -223.8 -199.1 -19.7 -223.8 -199.1 0.021 0.022 -0.032 0
H24 -84.2 -188.6 -593.6 -84.2 -188.6 -593.6 -0.103 0.401 -0.099 0
H25 -157.7 -230.4 -436.4 -157.7 -230.4 -436.4 -0.151 0.333 0.102 0
H26 -118.2 -29.1 -466.0 -110.9 -60.6 -471.0 1.586 -6.986 -1.136 119
H27 -186.3 150.0 22.6 -186.3 150.0 22.6 -0.007 -0.001 -0.019 0
H28 -215.6 327.1 190.9 -215.6 327.1 190.9 -0.008 -0.004 -0.004 0
H29 -39.0 335.8 504.0 -39.0 335.8 504.0 0.007 0.002 -0.007 0
H30 -162.5 401.4 414.0 -162.5 401.4 414.0 -0.006 0.008 -0.003 0
H31 102.5 158.5 422.5 102.5 158.5 422.5 0.012 0.000 0.018 0
H32 130.1 -19.5 254.5 130.1 -19.5 254.5 -0.005 0.008 -0.006 0

Sum of the work: 119 zJ. Energy above the relaxed shape: 161 zJ